## Computed conformers (gas phase, atoms numbered as in the SMILES, hydrogens last, ±0.004 eV)

### O=C(O)C/C=C/C(=O)OO

| conformer | shape | relative energy (eV) |
| --- | --- | --- |
| 1 | O1-C2-O3-H11 0°; O1-C2-C4-C5 -7°; C2-C4-C5-C6 -132°; C5-C6-C7-O8 1°; C6-C7-O9-O10 -180°; hydrogen bond O10-H···O8 1.83 Å | 0.000 |
| 2 | O1-C2-O3-H11 -1°; O1-C2-C4-C5 -16°; C2-C4-C5-C6 -1°; C5-C6-C7-O8 0°; C6-C7-O9-O10 180°; hydrogen bond O10-H···O8 1.83 Å | 0.029 |
| 3 | O1-C2-O3-H11 0°; O1-C2-C4-C5 -6°; C2-C4-C5-C6 -130°; C5-C6-C7-O8 -176°; C6-C7-O9-O10 -180°; hydrogen bond O10-H···O8 1.83 Å | 0.045 |
| 4 | O1-C2-O3-H11 1°; O1-C2-C4-C5 19°; C2-C4-C5-C6 4°; C5-C6-C7-O8 -172°; C6-C7-O9-O10 -179°; hydrogen bond O10-H···O8 1.82 Å | 0.091 |

### O=C(O)C/C=C\C(=O)OO

| conformer | shape | relative energy (eV) |
| --- | --- | --- |
| 1 | O1-C2-O3-H11 0°; O1-C2-C4-C5 0°; C2-C4-C5-C6 180°; C5-C6-C7-O8 0°; C6-C7-O9-O10 -180°; hydrogen bond O10-H···O8 1.83 Å | 0.000 |
| 2 | O1-C2-O3-H11 -1°; O1-C2-C4-C5 4°; C2-C4-C5-C6 74°; C5-C6-C7-O8 -1°; C6-C7-O9-O10 -180°; hydrogen bond O10-H···O8 1.83 Å | 0.054 |
| 3 | O1-C2-O3-H11 0°; O1-C2-C4-C5 2°; C2-C4-C5-C6 176°; C5-C6-C7-O8 -177°; C6-C7-O9-O10 -180°; hydrogen bond O10-H···O8 1.82 Å | 0.073 |
| 4 | O1-C2-O3-H11 0°; O1-C2-C4-C5 -108°; C2-C4-C5-C6 -116°; C5-C6-C7-O8 -3°; C6-C7-O9-O10 180°; hydrogen bond O10-H···O8 1.83 Å | 0.092 |

### O=C(O)C/C=C/C(F)(F)F

| conformer | shape | relative energy (eV) |
| --- | --- | --- |
| 1 | O1-C2-O3-H11 -1°; O1-C2-C4-C5 -13°; C2-C4-C5-C6 -130°; C5-C6-C7-F8 1° | 0.000 |
| 2 | O1-C2-O3-H11 1°; O1-C2-C4-C5 14°; C2-C4-C5-C6 0°; C5-C6-C7-F8 -121° | 0.037 |
| 3 | O1-C2-O3-H11 178°; O1-C2-C4-C5 -144°; C2-C4-C5-C6 -111°; C5-C6-C7-F8 120° | 0.217 |

### O=C(O)C/C=C\C(F)(F)F

| conformer | shape | relative energy (eV) |
| --- | --- | --- |
| 1 | O1-C2-O3-H11 0°; O1-C2-C4-C5 -11°; C2-C4-C5-C6 -151°; C5-C6-C7-F8 -49° | 0.000 |
| 2 | O1-C2-O3-H11 1°; O1-C2-C4-C5 10°; C2-C4-C5-C6 159°; C5-C6-C7-F8 -82° | 0.003 |
| 3 | O1-C2-O3-H11 0°; O1-C2-C4-C5 -144°; C2-C4-C5-C6 121°; C5-C6-C7-F8 -59° | 0.052 |
| 4 | O1-C2-O3-H11 1°; O1-C2-C4-C5 154°; C2-C4-C5-C6 128°; C5-C6-C7-F8 178° | 0.073 |